# Bonds broken and formed, calculated (gas phase, 298.15 K, bond dissociation enthalpies in kJ/mol, from a machine-learned potential, ±2 kJ/mol)

O=S(=O)(CF)NCC(F)(F)F + CCl -> CC(F)(F)F + O=S(=O)(CF)NCCl
Broken: C-C in O=S(=O)(CF)NCC(F)(F)F 388.3, C-Cl in CCl 349.7
Formed: C-C in CC(F)(F)F 430.4, C-Cl in O=S(=O)(CF)NCCl 337.0
ΔH = 738.0 - 767.4 = -29.4 kJ/mol

O=S(=O)(CO)NCF + N -> NCNS(=O)(=O)CO + F
Broken: C-F in O=S(=O)(CO)NCF 470.2, N-H in N 448.6
Formed: C-N in NCNS(=O)(=O)CO 356.4, F-H in F 570.3
ΔH = 918.8 - 926.7 = -7.9 kJ/mol